Calculated positions (Å) and forces (eV/Å, ±0.009), a distorted molecule. Atoms in the order of the SMILES, hydrogens last

C=C[C@H](O/C=C/B(O)O)[N+](=O)[O-]:

Energy above the relaxed shape: 4.756 eV

atom x y z Fx Fy Fz
C1 -1.005 -1.539 3.287 2.280 0.977 -7.417
C2 -1.419 -1.441 1.848 6.578 1.266 7.863
C3 -0.525 -0.731 0.847 7.251 -6.973 7.869
O4 -1.229 -0.043 0.201 -6.889 11.614 -8.190
C5 -0.709 1.102 -0.657 1.800 -3.707 0.777
C6 0.551 1.110 -1.085 1.744 -4.110 4.668
B7 1.175 2.059 -1.977 -0.355 2.877 -4.500
O8 0.191 2.943 -2.525 2.116 -0.603 0.728
O9 2.426 2.042 -2.620 1.053 -2.587 2.661
N10 -0.023 -1.891 -0.117 2.255 3.366 3.692
O11 -0.779 -2.217 -0.926 -2.705 -2.169 -3.509
O12 1.139 -2.147 0.033 1.946 -1.617 -0.369
H13 -1.460 -2.170 3.938 -1.911 -1.345 1.787
H14 0.099 -1.442 3.457 -1.175 0.596 0.064
H15 -2.321 -1.790 1.714 -4.616 -1.420 -1.788
H16 0.532 -0.314 1.429 -2.817 -1.020 -1.847
H17 -1.309 1.695 -1.253 -2.639 0.831 0.007
H18 1.282 0.364 -0.595 -1.225 0.829 -0.674
H19 0.672 3.497 -3.137 -0.201 0.431 -0.439
H20 3.081 1.293 -2.228 -2.490 2.763 -1.381